Isomers, computed (gas phase, 298.15 K):

C10H14O4 (±0.03 eV):

isomer: ΔH relative to the lowest isomer listed (eV)
C=C(CO/C=C\CC(C)=O)OC(C)=O: 0.483
C=C(CO/C=C/C(=O)OC)CC(C)=O: 0.430
C=C[C@H](CC(C)=O)OC/C=C/C(=O)O: 0.215
C=C(CO/C=C\CC(=O)O)CC(C)=O: 0.070
COCC(O)(O)COc1ccccc1: 0.000

C6H9NO3 (±0.02 eV):

C=C[C@H]1C[C@H]([N+](=O)[O-])CO1: 3.430
C=C[C@H]1CO[C@H]([N+](=O)[O-])C1: 3.303
COO[C@H]1C[C@@H](C#N)CO1: 3.230
C=C[C@H](N[C@H]1CO1)C(=O)O: 1.395
C#CC[C@H](NCO)C(=O)O: 1.337
NC(=O)[C@H]1CO[C@H](C=O)C1: 0.000

C8H11N (±0.008 eV):

C#CC/C=N\CC(=C)C: 0.142
C#CC/C=N/CC(=C)C: 0.000

C13H14N5O4PS (±0.015 eV):

C#C[C@H]([C@@H](OC(N)=O)n1cncn1)[P@](CC(=O)OC)c1cnsc1: 0.061
C#C[C@H]([C@@H](OC(N)=O)n1cncn1)[P@@](CC(=O)OC)c1cnsc1: 0.016
C#C[C@H]([C@H](OC(N)=O)n1cncn1)[P@](CC(=O)OC)c1cnsc1: 0.014
C#C[C@H]([C@H](OC(N)=O)n1cncn1)[P@@](CC(=O)OC)c1cnsc1: 0.000

C9H15N5O2 (±0.011 eV):

CN[C@]1(OCc2nnon2)CCC[C@@H]2N[C@H]21: 1.564
CN[C@]1(OCc2nnon2)CCC[C@H]2N[C@H]21: 0.027
CN[C@]1(OCc2nnon2)CCC[C@@H]2N[C@@H]21: 0.000

C11H8ClNO3 (±0.03 eV):

O=[N+]([O-])c1ccc(-c2ccc(CCl)o2)cc1: 3.106
O=C(O)Cc1cc(-c2ccc(Cl)cc2)no1: 0.723
O=C(O)N(c1ccc(Cl)cc1)c1ccco1: 0.212
N#CCC(=O)OC(=O)Cc1ccc(Cl)cc1: 0.000

C9H10N6O (±0.011 eV):

C(=N/c1nc[nH]n1)/[C@H]1CCc2onnc2C1: 0.170
C(=N\c1nc[nH]n1)/[C@H]1CCc2onnc2C1: 0.000

C8H9NO4 (±0.02 eV):

O=[N+]([O-])[C@H](O)COc1ccccc1: 3.076
O=[N+]([O-])c1ccc([C@H](O)CO)cc1: 2.852
COC(=O)c1cc(CC(C)=O)no1: 1.411
N#CCCC(=O)OC(=O)C[C@H]1CO1: 1.125
N#CC/C=C/C(=O)OCCC(=O)O: 0.000